Relaxed molecules, calculated positions (Å). Atoms in the order of the SMILES, hydrogens last

## C=C(/C=C/S(C)(=O)=O)CC

22
C=C(/C=C/S(C)(=O)=O)CC
C -2.175 -1.262 0.752
C -1.296 -0.387 0.241
C 0.069 -0.400 0.760
C 1.053 0.409 0.353
S 2.622 0.342 1.127
C 3.679 -0.288 -0.141
O 2.574 -0.629 2.181
O 3.030 1.689 1.398
C -1.638 0.610 -0.833
C -3.077 0.572 -1.320
H -3.200 -1.307 0.417
H -1.873 -1.955 1.526
H 0.297 -1.112 1.545
H 0.949 1.175 -0.404
H 3.631 0.370 -1.005
H 4.683 -0.287 0.277
H 3.369 -1.298 -0.392
H -1.406 1.610 -0.453
H -0.961 0.451 -1.677
H -3.233 1.326 -2.089
H -3.776 0.771 -0.509
H -3.323 -0.399 -1.750

## COC(=O)C1=C[C@H](c2ccc(F)cc2)C1

26
COC(=O)C1=C[C@H](c2ccc(F)cc2)C1
C -4.318 2.070 1.316
O -3.315 1.277 0.672
C -2.200 1.954 0.351
O -2.038 3.129 0.572
C -1.202 1.094 -0.298
C -1.154 -0.208 -0.617
C 0.223 -0.108 -1.249
C 1.325 -0.928 -0.645
C 1.465 -1.017 0.742
C 2.495 -1.753 1.313
C 3.384 -2.405 0.475
F 4.381 -3.122 1.021
C 3.278 -2.345 -0.900
C 2.240 -1.600 -1.452
C 0.164 1.415 -0.849
H -3.938 2.476 2.249
H -5.146 1.396 1.500
H -4.624 2.889 0.672
H -1.834 -1.036 -0.479
H 0.206 -0.250 -2.330
H 0.760 -0.505 1.384
H 2.615 -1.827 2.383
H 3.993 -2.869 -1.518
H 2.143 -1.541 -2.528
H 0.190 2.117 -1.680
H 0.908 1.699 -0.107

## CC/C=C/[C@H]1C[C@@H]1CF

22
CC/C=C/[C@H]1C[C@@H]1CF
C 0.049 -3.026 -1.712
C 1.006 -1.842 -1.835
C 0.418 -0.587 -1.272
C 0.927 0.092 -0.243
C 0.334 1.309 0.359
C -1.126 1.624 0.230
C -0.579 1.180 1.556
C -0.449 2.179 2.654
F -1.676 2.386 3.277
H 0.480 -3.929 -2.143
H -0.182 -3.225 -0.666
H -0.889 -2.822 -2.227
H 1.245 -1.688 -2.891
H 1.944 -2.065 -1.325
H -0.499 -0.233 -1.736
H 1.849 -0.262 0.209
H 0.996 2.166 0.393
H -1.750 0.927 -0.305
H -1.413 2.661 0.135
H -0.817 0.171 1.864
H 0.248 1.848 3.424
H -0.117 3.140 2.258